Relaxed molecules: computed positions (Å); atoms in no particular order

atom x y z
H1 -0.925 -0.487 2.237
C2 -1.308 0.615 -0.196
C3 -0.095 -0.138 0.292
H4 0.760 2.267 -0.256
H5 -2.022 2.653 -0.258
C6 -0.057 -0.615 1.604
H7 1.063 -1.631 3.118
C8 1.067 -1.260 2.101
C9 -1.602 0.378 -1.672
H10 -0.920 0.943 -2.307
H11 3.024 -1.116 -0.642
H12 -2.174 0.283 0.382
O13 -3.871 1.126 -1.292
H14 -1.478 -0.674 -1.938
H15 -4.125 0.907 -3.532
H16 4.072 -1.398 2.358
C17 2.199 -1.448 1.308
O18 -3.207 0.654 -3.377
C19 -1.142 2.114 0.086
C20 1.035 -0.330 -0.504
O21 -0.037 2.675 -0.603
H22 3.159 -2.884 2.586
C23 -3.005 0.767 -2.048
C24 3.425 -2.120 1.857
H25 4.004 -2.589 1.064
H26 1.042 0.016 -1.529
C27 2.163 -0.975 -0.001
H28 -1.046 2.268 1.165

Bonds of each atom but hydrogen, with their lengths:
C2: C3 1.509, C9 1.524, H12 1.093, C19 1.534
C3: C2 1.509, C6 1.397, C20 1.395
C6: H1 1.082, C3 1.397, C8 1.388
C8: C6 1.388, H7 1.083, C17 1.395
C9: C2 1.524, H10 1.090, H14 1.092, C23 1.504
O13: C23 1.204
C17: C8 1.395, C24 1.502, C27 1.392
O18: H15 0.965, C23 1.349
C19: C2 1.534, H5 1.088, O21 1.418, H28 1.094
C20: C3 1.395, H26 1.082, C27 1.393
O21: H4 0.960, C19 1.418
C23: C9 1.504, O13 1.204, O18 1.349
C24: H16 1.091, C17 1.502, H22 1.089, H25 1.088
C27: H11 1.083, C17 1.392, C20 1.393

Double bond: O13=C23
Aromatic bonds: C3:C6, C3:C20, C6:C8, C8:C17, C17:C27, C20:C27

C2 [C@@H]: H12, C19, C9 clockwise seen from C3

SMILES: Cc1ccc([C@@H](CO)CC(=O)O)cc1

Atoms in the order of the SMILES: C24, C17, C8, C6, C3, C2, C19, O21, C9, C23, O13, O18, C20, C27

---

atom x y z
C1 -1.406 0.346 -1.527
H2 -1.981 1.098 -2.043
C3 0.722 0.256 -0.050
H4 -2.754 0.339 0.243
H5 0.709 -0.770 3.051
H6 2.136 -0.843 1.028
C7 1.752 0.683 -1.061
C8 -1.860 -0.102 -0.171
F9 1.692 2.007 -1.262
C10 0.224 -0.934 2.093
H11 -1.702 -1.140 0.080
H12 -0.736 -0.436 2.079
Cl13 -0.093 -2.699 1.996
F14 1.556 0.101 -2.252
H15 -0.942 -0.394 -2.160
C16 1.108 -0.509 0.976
C17 -0.646 0.780 -0.298
F18 3.004 0.397 -0.693
H19 -0.780 1.819 -0.027

Bonds of each atom but hydrogen, with their lengths:
C1: H2 1.078, C8 1.499, H15 1.079, C17 1.509
C3: C7 1.505, C16 1.337, C17 1.486
C7: C3 1.505, F9 1.341, F14 1.340, F18 1.336
C8: C1 1.499, H4 1.079, H11 1.080, C17 1.506
F9: C7 1.341
C10: H5 1.086, H12 1.082, Cl13 1.796, C16 1.487
Cl13: C10 1.796
F14: C7 1.340
C16: C3 1.337, H6 1.082, C10 1.487
C17: C1 1.509, C3 1.486, C8 1.506, H19 1.082
F18: C7 1.336

Double bond: C3=C16

C3=C16 E: C7 and C10 on opposite sides

SMILES: FC(F)(F)/C(=C/CCl)C1CC1

Atoms in the order of the SMILES: F14, C7, F9, F18, C3, C16, C10, Cl13, C17, C8, C1

---

atom x y z
H1 -2.706 0.372 3.300
C2 -0.912 -0.091 4.379
H3 -1.440 -0.684 -3.822
C4 0.728 -0.279 -3.833
H5 1.445 1.587 -1.415
C6 -1.638 0.218 3.238
C7 -0.557 -0.731 -3.203
H8 -0.372 -0.663 -0.391
H9 -0.518 -1.551 -2.503
C10 0.466 -0.271 4.287
C11 -1.002 0.348 2.004
H12 1.041 -0.509 5.171
C13 0.386 0.111 -0.411
C14 0.065 0.593 -2.818
C15 1.111 -0.154 3.065
H16 0.620 -0.558 -5.734
H17 -1.410 -0.186 5.333
H18 2.178 -0.297 2.972
C19 0.690 0.815 -1.496
H20 -1.566 0.621 1.125
O21 0.710 0.195 -5.147
H22 1.639 -0.779 -3.530
O23 1.079 0.283 0.760
C24 0.372 0.151 1.927
H25 -0.411 1.458 -3.261

Bonds of each atom but hydrogen, with their lengths:
C2: C6 1.387, C10 1.393, H17 1.080
C4: C7 1.501, C14 1.493, O21 1.397, H22 1.082
C6: H1 1.081, C2 1.387, C11 1.394
C7: H3 1.079, C4 1.501, H9 1.079, C14 1.513
C10: C2 1.393, H12 1.081, C15 1.387
C11: C6 1.394, H20 1.079, C24 1.390
C13: H8 1.084, C19 1.329, O23 1.372
C14: C4 1.493, C7 1.513, C19 1.479, H25 1.082
C15: C10 1.387, H18 1.081, C24 1.391
C19: H5 1.083, C13 1.329, C14 1.479
O21: C4 1.397, H16 0.959
O23: C13 1.372, C24 1.371
C24: C11 1.390, C15 1.391, O23 1.371

Double bond: C13=C19
Aromatic bonds: C2:C6, C2:C10, C6:C11, C10:C15, C11:C24, C15:C24

C19=C13 E: C14 and O23 on opposite sides

SMILES: O[C@@H]1C[C@H]1/C=C/Oc1ccccc1

Atoms in the order of the SMILES: O21, C4, C7, C14, C19, C13, O23, C24, C11, C6, C2, C10, C15

---

atom x y z
C1 -1.304 0.243 0.259
H2 2.644 0.285 0.166
O3 0.781 -0.101 1.391
O4 -1.476 -1.579 2.074
C5 2.185 0.530 -0.778
C6 2.825 0.825 -1.899
H7 -1.588 0.322 -0.788
H8 -1.619 1.175 0.742
H9 -3.675 -0.826 -0.039
H10 3.903 0.832 -1.902
O11 -3.317 -1.307 0.706
C12 0.183 0.195 0.384
H13 2.294 1.059 -2.808
B14 -2.051 -0.936 1.039
H15 -0.583 -1.244 2.230
O16 0.799 0.525 -0.773

Bonds of each atom but hydrogen, with their lengths:
C1: H7 1.088, H8 1.096, C12 1.493, B14 1.599
O3: C12 1.208
O4: B14 1.347, H15 0.966
C5: H2 1.078, C6 1.324, O16 1.386
C6: C5 1.324, H10 1.078, H13 1.078
O11: H9 0.956, B14 1.361
C12: C1 1.493, O3 1.208, O16 1.352
B14: C1 1.599, O4 1.347, O11 1.361
O16: C5 1.386, C12 1.352

Double bonds: O3=C12, C5=C6

SMILES: C=COC(=O)CB(O)O

Atoms in the order of the SMILES: C6, C5, O16, C12, O3, C1, B14, O11, O4